Geometry (computed, gas phase, Å, at the energy minimum)

**O=[N+]([O-])[C@@H]1CC[C@@H](S(=O)(=O)Nc2coc(C(F)(F)F)c2)[C@@H]1O, C10H11F3N2O6S**

Rotational constants (GHz): 0.400, 0.160, 0.128

33
C10H11F3N2O6S
H -0.033 4.131 1.654
H -0.373 -3.106 1.828
F 1.979 -3.541 -3.100
C 2.033 -3.973 -1.839
C -0.593 1.602 -0.490
O -1.579 -0.888 2.391
O 1.935 4.179 -0.296
H -0.996 1.816 2.766
C 0.024 -2.404 -1.378
N -1.810 -1.299 -0.038
F 1.909 -5.301 -1.851
H 0.876 0.834 -1.456
H -1.658 1.735 -0.688
O -3.024 0.571 0.980
H 0.706 1.918 2.354
H 0.431 0.206 0.833
H -0.395 3.751 -0.947
H -2.164 -0.920 -0.905
C -0.539 3.281 1.204
O 0.880 -3.663 0.262
H -1.605 3.502 1.159
H -0.123 -1.948 -2.340
C -0.300 1.955 1.942
C 0.962 -3.319 -1.041
C -0.070 3.013 -0.221
N 1.432 3.075 -0.254
C -0.161 -2.961 0.786
O -0.072 0.933 -1.605
C -0.714 -2.173 -0.174
F 3.250 -3.698 -1.362
O 2.059 2.018 -0.206
S -1.832 -0.190 1.174
C -0.436 0.865 0.858

**O=[N+]([O-])[C@@H]1CC[C@H](S(=O)(=O)Nc2coc(C(F)(F)F)c2)[C@@H]1O, C10H11F3N2O6S**

Rotational constants (GHz): 0.354, 0.166, 0.128

33
C10H11F3N2O6S
C -0.242 -0.540 2.232
C 1.667 -0.745 0.710
F -2.901 3.886 -0.668
H 0.212 0.885 0.651
H 1.539 -2.925 0.581
H 1.648 2.857 -1.985
H -1.796 0.242 -1.723
C 0.293 -1.971 2.123
N 1.102 -0.064 -1.921
C -1.484 2.398 -1.787
C 0.292 1.086 -1.880
O -0.402 3.201 -1.864
O -1.033 -3.820 1.546
F -3.063 3.796 -2.807
N -0.768 -2.986 2.408
C -2.810 3.066 -1.718
C 0.686 2.385 -1.933
S 2.343 -0.291 -0.876
H 0.596 -0.929 -2.054
C 0.748 0.293 1.386
O 3.042 -1.440 -1.344
H -0.639 -2.812 -0.154
H 1.336 0.978 1.991
O -1.303 -2.919 3.497
H 2.573 -0.890 1.303
H -1.240 -0.499 1.800
O 2.979 0.974 -0.706
H -0.307 -0.214 3.265
C 0.892 -2.060 0.721
O -0.115 -2.011 -0.273
C -1.137 1.090 -1.786
F -3.769 2.146 -1.608
H 1.060 -2.164 2.872

**O=[N+]([O-])[C@@H]1CC[C@H](S(=O)(=O)Nc2coc(C(F)(F)F)c2)[C@H]1O, C10H11F3N2O6S**

Rotational constants (GHz): 0.513, 0.122, 0.113

33
C10H11F3N2O6S
O -3.909 2.317 2.649
H 0.857 0.906 2.656
S 1.240 1.391 -0.522
H 0.774 2.503 1.937
O 2.495 0.945 -0.016
H 0.009 -0.161 0.707
F 2.356 -4.896 -0.454
F 2.525 -4.979 -2.593
C -1.397 1.403 0.272
O 0.563 -3.084 -1.771
O 1.013 2.750 -0.887
H -2.372 0.196 1.759
H 0.032 0.799 -2.274
F 3.993 -3.892 -1.441
H -1.026 -1.751 -1.923
C 1.903 -2.933 -1.645
C 2.266 -1.630 -1.641
N -3.454 1.940 1.588
N 0.904 0.494 -1.861
C 1.037 -0.909 -1.768
C 0.243 1.559 2.044
H -1.298 1.309 3.608
C 2.697 -4.185 -1.533
H 3.256 -1.222 -1.551
H -2.815 0.970 -0.934
C -1.165 1.795 2.648
C -0.006 0.930 0.662
C -2.127 1.247 1.598
H -1.353 2.466 0.013
O -4.013 2.054 0.500
H -1.354 2.856 2.793
C 0.041 -1.832 -1.829
O -1.918 0.644 -0.793

**NC[C@@H](CCCl)c1ccco1, C8H12ClNO**

Rotational constants (GHz): 1.163, 0.688, 0.534

23
C8H12ClNO
O -0.841 1.406 -0.103
H 0.260 0.505 2.257
Cl -0.590 -3.148 -1.374
C -0.893 2.355 -1.078
C -1.615 -1.943 -0.533
H 1.066 -1.301 -0.045
N 2.273 0.437 1.503
H 2.689 0.758 2.367
H 0.162 2.656 -2.951
H -1.802 -1.149 -1.251
C 0.970 -0.166 1.757
C 0.347 -0.644 0.447
H -1.658 -0.764 1.222
C 0.108 0.496 -0.480
C -0.943 -1.419 0.718
H -2.547 -2.448 -0.301
C -0.006 2.076 -2.061
H -0.728 -2.252 1.390
H -1.602 3.147 -0.925
C 0.648 0.861 -1.670
H 1.116 -1.032 2.405
H 2.169 1.248 0.905
H 1.415 0.324 -2.200

**CNc1c(S(C)(=O)=O)nnc(C(C)C)c1C, C10H17N3O2S**

Rotational constants (GHz): 0.808, 0.331, 0.264

33
C10H17N3O2S
O -3.709 1.376 0.367
H 1.371 -2.046 -2.804
H 2.570 -2.537 0.721
H 1.913 -0.374 -2.965
H 1.252 2.641 -0.535
H 3.530 -2.907 -0.716
S -3.140 0.257 1.074
H 1.815 -3.344 -0.650
N -0.907 2.305 0.661
H 0.852 2.869 1.674
H 3.100 -1.682 -2.896
H -0.459 2.339 2.741
H -1.907 2.442 0.718
C -0.589 0.995 0.320
H 2.276 1.438 -1.325
N -0.093 -1.652 -0.384
C -0.224 2.879 1.820
H -4.099 -1.307 -0.395
C 2.547 -2.592 -0.367
C 2.143 -1.336 -2.507
C 2.191 -1.242 -0.981
H 2.440 1.729 0.402
O -2.992 0.351 2.498
C -4.065 -1.186 0.682
C 0.667 0.632 -0.163
C -1.528 -0.051 0.388
H -3.611 -2.045 1.160
H 2.964 -0.526 -0.699
C 1.722 1.667 -0.418
N -1.303 -1.301 0.034
H -0.541 3.913 1.926
C 0.866 -0.726 -0.467
H -5.055 -0.981 1.085

**CC(=O)N[C@@H]1CC[C@@H](Cc2ccccc2)O[C@@H]1OCCN, C16H24N2O3**

Rotational constants (GHz): 0.444, 0.157, 0.128

45
C16H24N2O3
H -2.876 -0.641 2.032
O -0.460 0.989 -4.679
H 4.504 -0.002 0.844
C 4.056 -0.630 1.604
H -3.106 1.507 -5.276
O -1.847 0.629 -0.038
H -2.636 -0.144 -5.654
O 0.216 1.659 0.291
H 1.260 -0.883 3.485
H -3.609 0.190 -4.204
H 2.011 -1.084 -0.453
H -1.283 2.475 -0.733
C -2.546 1.219 1.052
H 0.265 -0.252 1.071
H 4.709 -3.419 3.417
C 4.176 -2.554 3.049
H 2.204 0.530 -1.136
C 4.744 -1.744 2.073
H -2.453 0.434 -2.302
H 0.228 1.585 -2.401
C 2.235 -1.126 3.083
C -3.476 0.177 1.618
C -0.865 1.476 -0.582
H 2.472 -2.862 4.320
C 0.343 -0.425 -1.670
C 2.027 0.872 1.569
C -0.427 0.868 -1.905
C 2.794 -0.307 2.100
H -0.336 -1.175 -1.259
N -1.590 0.696 -2.745
N -4.426 -0.251 0.596
H 0.716 -0.793 -2.625
H -3.118 2.078 0.689
H 1.547 1.409 2.388
H 5.722 -1.978 1.678
C -2.807 0.555 -4.841
H -4.030 0.630 2.441
H -1.835 1.554 1.811
C 2.918 -2.241 3.555
C -1.508 0.759 -4.099
H -5.106 -0.885 0.992
C 1.482 -0.161 -0.692
H 2.699 1.571 1.070
C 0.944 0.458 0.585
H -3.932 -0.764 -0.122